## Computed effects of one substituent (gas phase, 298.15 K, machine-learned potential, ±3 kJ/mol)

### Bond dissociation enthalpy

substituent: molecule; product; bond dissociation enthalpy (kJ/mol)
dimethylamino: CC(C)c1ncccc1N(C)C; CC(C)c1nc[c]cc1N(C)C + [H]; 471
methoxy: COc1cccnc1C(C)C; COc1c[c]cnc1C(C)C + [H]; 472
tert-butyl: CC(C)c1ncccc1C(C)(C)C; CC(C)c1nc[c]cc1C(C)(C)C + [H]; 473
amino: CC(C)c1ncccc1N; CC(C)c1nc[c]cc1N + [H]; 473
isopropyl: CC(C)c1cccnc1C(C)C; CC(C)c1c[c]cnc1C(C)C + [H]; 473
cyclopropyl: CC(C)c1ncccc1C1CC1; CC(C)c1nc[c]cc1C1CC1 + [H]; 473
ethyl: CCc1cccnc1C(C)C; CCc1c[c]cnc1C(C)C + [H]; 473
hydroxy: CC(C)c1ncccc1O; CC(C)c1nc[c]cc1O + [H]; 473
methylthio: CSc1cccnc1C(C)C; CSc1c[c]cnc1C(C)C + [H]; 473
methyl: Cc1cccnc1C(C)C; Cc1c[c]cnc1C(C)C + [H]; 473
benzyl: CC(C)c1ncccc1Cc1ccccc1; CC(C)c1nc[c]cc1Cc1ccccc1 + [H]; 473
acetamido: CC(=O)Nc1cccnc1C(C)C; CC(=O)Nc1c[c]cnc1C(C)C + [H]; 474
phenyl: CC(C)c1ncccc1-c1ccccc1; CC(C)c1nc[c]cc1-c1ccccc1 + [H]; 474
aminomethyl: CC(C)c1ncccc1CN; CC(C)c1nc[c]cc1CN + [H]; 474
vinyl: C=Cc1cccnc1C(C)C; C=Cc1c[c]cnc1C(C)C + [H]; 474
mercapto: CC(C)c1ncccc1S; CC(C)c1nc[c]cc1S + [H]; 474
bromo: CC(C)c1ncccc1Br; CC(C)c1nc[c]cc1Br + [H]; 474
hydroxymethyl: CC(C)c1ncccc1CO; CC(C)c1nc[c]cc1CO + [H]; 474
fluoro: CC(C)c1ncccc1F; CC(C)c1nc[c]cc1F + [H]; 474
chloro: CC(C)c1ncccc1Cl; CC(C)c1nc[c]cc1Cl + [H]; 474
acetoxy: CC(=O)Oc1cccnc1C(C)C; CC(=O)Oc1c[c]cnc1C(C)C + [H]; 474
H: 2-isopropylpyridine (CC(C)c1ccccn1); CC(C)c1cc[c]cn1 + [H]; 475
ethynyl: C#Cc1cccnc1C(C)C; C#Cc1c[c]cnc1C(C)C + [H]; 475
acetyl: CC(=O)c1cccnc1C(C)C; CC(=O)c1c[c]cnc1C(C)C + [H]; 475
carbamoyl: CC(C)c1ncccc1C(N)=O; CC(C)c1nc[c]cc1C(N)=O + [H]; 475
formyl: CC(C)c1ncccc1C=O; CC(C)c1nc[c]cc1C=O + [H]; 475
methoxycarbonyl: COC(=O)c1cccnc1C(C)C; COC(=O)c1c[c]cnc1C(C)C + [H]; 476
carboxy: CC(C)c1ncccc1C(=O)O; CC(C)c1nc[c]cc1C(=O)O + [H]; 476
methylsulfonyl: CC(C)c1ncccc1S(C)(=O)=O; CC(C)c1nc[c]cc1S(C)(=O)=O + [H]; 477
trifluoromethyl: CC(C)c1ncccc1C(F)(F)F; CC(C)c1nc[c]cc1C(F)(F)F + [H]; 477
cyano: CC(C)c1ncccc1C#N; CC(C)c1nc[c]cc1C#N + [H]; 477
nitro: CC(C)c1ncccc1[N+](=O)[O-]; CC(C)c1nc[c]cc1[N+](=O)[O-] + [H]; 478

### Hydrogenation of the C=O bond with [H][H]

substituent: molecule; product; reaction enthalpy (kJ/mol)
trifluoromethoxy: O=C(COC(F)(F)F)C(O)O; OC(O)C(O)COC(F)(F)F; -92
chloro: O=C(CCl)C(O)O; OC(O)C(O)CCl; -91
acetoxy: CC(=O)OCC(=O)C(O)O; CC(=O)OCC(O)C(O)O; -83
propynyl: CC#CCC(=O)C(O)O; CC#CCC(O)C(O)O; -83
4-pyridyl: O=C(Cc1ccncc1)C(O)O; OC(O)C(O)Cc1ccncc1; -81
aminomethyl: NCCC(=O)C(O)O; NCCC(O)C(O)O; -79
H: CC(=O)C(O)O; CC(O)C(O)O; -76

nitro: O=C(O)CC(=O)C[N+](=O)[O-]; O=C(O)CC(O)C[N+](=O)[O-]; -90
acetamido: CC(=O)NCC(=O)CC(=O)O; CC(=O)NCC(O)CC(=O)O; -88
cyano: N#CCC(=O)CC(=O)O; N#CCC(O)CC(=O)O; -86
fluoro: O=C(O)CC(=O)CF; O=C(O)CC(O)CF; -84
bromo: O=C(O)CC(=O)CBr; O=C(O)CC(O)CBr; -84
carbamoyl: NC(=O)CC(=O)CC(=O)O; NC(=O)CC(O)CC(=O)O; -83
trifluoromethyl: O=C(O)CC(=O)CC(F)(F)F; O=C(O)CC(O)CC(F)(F)F; -83
methylsulfonyl: CS(=O)(=O)CC(=O)CC(=O)O; CS(=O)(=O)CC(O)CC(=O)O; -82
ethynyl: C#CCC(=O)CC(=O)O; C#CCC(O)CC(=O)O; -82
carboxy: O=C(O)CC(=O)CC(=O)O; O=C(O)CC(O)CC(=O)O; -82
methoxycarbonyl: COC(=O)CC(=O)CC(=O)O; COC(=O)CC(O)CC(=O)O; -81
chloro: O=C(O)CC(=O)CCl; O=C(O)CC(O)CCl; -81
methoxy: COCC(=O)CC(=O)O; COCC(O)CC(=O)O; -80
hydroxy: O=C(O)CC(=O)CO; O=C(O)CC(O)CO; -79
amino: NCC(=O)CC(=O)O; NCC(O)CC(=O)O; -79
aminomethyl: NCCC(=O)CC(=O)O; NCCC(O)CC(=O)O; -79
propargyl: C#CCCC(=O)CC(=O)O; C#CCCC(O)CC(=O)O; -79
vinyl: C=CCC(=O)CC(=O)O; C=CCC(O)CC(=O)O; -78
4-(trifluoromethyl)phenyl: O=C(O)CC(=O)Cc1ccc(C(F)(F)F)cc1; O=C(O)CC(O)Cc1ccc(C(F)(F)F)cc1; -78
2-thienyl: O=C(O)CC(=O)Cc1cccs1; O=C(O)CC(O)Cc1cccs1; -78
acetoxy: CC(=O)OCC(=O)CC(=O)O; CC(=O)OCC(O)CC(=O)O; -77
phenyl: O=C(O)CC(=O)Cc1ccccc1; O=C(O)CC(O)Cc1ccccc1; -77
mercapto: O=C(O)CC(=O)CS; O=C(O)CC(O)CS; -76
H: CC(=O)CC(=O)O; CC(O)CC(=O)O; -75
cyclopropyl: O=C(O)CC(=O)CC1CC1; O=C(O)CC(O)CC1CC1; -75
benzyl: O=C(O)CC(=O)CCc1ccccc1; O=C(O)CC(O)CCc1ccccc1; -75
dimethylamino: CN(C)CC(=O)CC(=O)O; CN(C)CC(O)CC(=O)O; -74
methyl: CCC(=O)CC(=O)O; CCC(O)CC(=O)O; -74
methylthio: CSCC(=O)CC(=O)O; CSCC(O)CC(=O)O; -74
ethyl: CCCC(=O)CC(=O)O; CCCC(O)CC(=O)O; -74
hydroxymethyl: O=C(O)CC(=O)CCO; O=C(O)CC(O)CCO; -71
tert-butyl: CC(C)(C)CC(=O)CC(=O)O; CC(C)(C)CC(O)CC(=O)O; -71
2-hydroxyethyl: O=C(O)CC(=O)CCCO; O=C(O)CC(O)CCCO; -66
isopropyl: CC(C)CC(=O)CC(=O)O; CC(C)CC(O)CC(=O)O; -64